# Calculated geometry and vibrations (gas phase, Å, at the energy minimum)

## O=C(ON[C@H]1CC[C@H](Br)C1)c1cc(/C=N\O)cc(B(O)O)c1, C13H16BBrN2O5

Frequencies (harmonic, cm-1): 7, 13, 26, 32, 36, 42, 52, 96, 107, 111, 135, 163, 180, 206, 230, 253, 282, 304, 322, 342, 367, 396, 412, 435, 463, 477, 490, 501, 506, 536, 548, 554, 577, 615, 657, 688, 712, 715, 756, 774, 816, 835, 863, 869, 890, 905, 920, 934, 936, 945, 958, 960, 970, 988, 1003, 1006, 1015, 1032, 1056, 1067, 1097, 1137, 1149, 1162, 1196, 1211, 1216, 1245, 1258, 1282, 1290, 1301, 1323, 1329, 1346, 1355, 1359, 1363, 1387, 1401, 1408, 1417, 1467, 1476, 1483, 1492, 1497, 1514, 1634, 1647, 1693, 1769, 3037, 3041, 3050, 3070, 3119, 3130, 3135, 3144, 3168, 3172, 3180, 3279, 3424, 3839, 3858, 3892
Zero-point energy: 775 kJ/mol
Entropy at 298.15 K (vibrations below 60 cm^-1 counted as 60): 647.2 J/(mol K)
Rotational constants (GHz): 0.357, 0.086, 0.078

38
C13H16BBrN2O5
O 1.427 0.482 1.909
C 0.564 0.010 1.207
O 0.796 -0.951 0.291
N 2.184 -1.341 0.190
C 2.741 -0.607 -0.953
C 4.225 -1.005 -1.081
C 4.290 -1.917 -2.308
C 3.199 -1.375 -3.215
Br 3.816 0.272 -4.091
C 2.061 -1.063 -2.256
C -0.869 0.394 1.257
C -1.803 -0.155 0.383
C -3.143 0.244 0.466
C -4.231 -0.252 -0.385
N -4.247 -1.002 -1.423
O -2.979 -1.434 -1.817
C -3.504 1.185 1.437
C -2.577 1.751 2.315
B -3.049 2.804 3.375
O -2.211 3.462 4.226
O -4.380 3.075 3.447
C -1.249 1.338 2.208
H 2.596 -0.944 1.035
H 2.632 0.470 -0.806
H 4.582 -1.502 -0.179
H 4.831 -0.116 -1.239
H 4.006 -2.936 -2.031
H 5.269 -1.949 -2.779
H 2.923 -2.028 -4.036
H 1.527 -1.994 -2.053
H 1.351 -0.342 -2.651
H -1.494 -0.883 -0.344
H -5.227 0.074 -0.111
H -3.182 -1.959 -2.595
H -4.539 1.492 1.511
H -1.286 3.241 4.121
H -4.576 3.729 4.121
H -0.473 1.728 2.855

## O=C(ON[C@H]1CC[C@@H](Br)C1)c1cc(/C=N/O)cc(B(O)O)c1, C13H16BBrN2O5

Frequencies (harmonic, cm-1): 8, 17, 28, 29, 39, 48, 66, 81, 99, 115, 142, 157, 183, 196, 226, 237, 278, 306, 306, 309, 334, 366, 399, 424, 439, 441, 451, 490, 500, 501, 532, 540, 560, 595, 653, 682, 702, 716, 741, 774, 786, 831, 863, 876, 908, 923, 938, 942, 955, 966, 967, 974, 990, 998, 1009, 1016, 1018, 1032, 1039, 1060, 1126, 1134, 1158, 1160, 1201, 1214, 1226, 1244, 1272, 1278, 1291, 1296, 1304, 1324, 1345, 1345, 1356, 1358, 1398, 1402, 1410, 1453, 1473, 1485, 1488, 1490, 1507, 1515, 1642, 1646, 1681, 1768, 3025, 3060, 3065, 3071, 3095, 3106, 3126, 3130, 3137, 3173, 3181, 3224, 3422, 3837, 3861, 3894
Zero-point energy: 773 kJ/mol
Entropy at 298.15 K (vibrations below 60 cm^-1 counted as 60): 654.5 J/(mol K)
Rotational constants (GHz): 0.336, 0.084, 0.069

38
C13H16BBrN2O5
O 1.344 -1.284 1.686
C 0.570 -0.984 0.807
O 0.942 -0.786 -0.473
N 2.363 -0.912 -0.693
C 2.903 0.451 -0.694
C 4.429 0.344 -0.908
C 4.656 0.746 -2.367
C 3.606 1.828 -2.548
Br 3.320 2.321 -4.405
C 2.361 1.241 -1.899
C -0.891 -0.803 0.995
C -1.722 -0.407 -0.044
C -3.088 -0.230 0.195
C -4.003 0.194 -0.866
N -3.567 0.433 -2.042
O -4.611 0.822 -2.881
C -3.593 -0.459 1.473
C -2.769 -0.863 2.532
B -3.389 -1.109 3.950
O -4.723 -0.898 4.103
O -2.674 -1.521 5.036
C -1.412 -1.029 2.271
H 2.688 -1.368 0.161
H 2.671 0.953 0.249
H 4.795 -0.658 -0.687
H 4.939 1.037 -0.240
H 4.429 -0.087 -3.033
H 5.666 1.091 -2.574
H 3.914 2.752 -2.064
H 1.891 0.542 -2.590
H 1.629 1.997 -1.628
H -1.325 -0.234 -1.032
H -5.061 0.306 -0.638
H -4.165 0.968 -3.719
H -4.651 -0.322 1.659
H -5.014 -1.078 4.999
H -1.743 -1.660 4.867
H -0.713 -1.334 3.041

## O=C(ONc1cc(Cl)no1)OC1CCCC1, C9H11ClN2O4

Frequencies (harmonic, cm-1): 16, 19, 26, 46, 68, 91, 144, 156, 202, 224, 291, 330, 338, 382, 403, 431, 484, 566, 607, 636, 668, 711, 728, 749, 768, 790, 794, 865, 867, 887, 911, 922, 927, 949, 980, 982, 1017, 1024, 1030, 1066, 1110, 1125, 1146, 1199, 1206, 1234, 1276, 1291, 1297, 1309, 1321, 1347, 1360, 1365, 1400, 1405, 1484, 1488, 1490, 1501, 1521, 1533, 1665, 1818, 3049, 3062, 3064, 3078, 3109, 3119, 3124, 3127, 3134, 3306, 3466
Zero-point energy: 542 kJ/mol
Entropy at 298.15 K (vibrations below 60 cm^-1 counted as 60): 517.5 J/(mol K)
Rotational constants (GHz): 1.149, 0.185, 0.169

27
C9H11ClN2O4
O 1.684 0.450 -0.451
C 0.591 -0.012 -0.632
O 0.273 -0.853 -1.658
N 1.413 -1.228 -2.407
C 1.941 -2.398 -1.865
C 1.428 -3.367 -1.070
C 2.506 -4.287 -1.016
Cl 2.527 -5.758 -0.162
N 3.556 -3.922 -1.700
O 3.184 -2.682 -2.257
O -0.511 0.186 0.056
C -0.398 1.158 1.142
C -0.501 2.561 0.567
C -1.993 2.699 0.269
C -2.662 2.044 1.487
C -1.652 0.987 1.993
H 2.088 -0.470 -2.336
H 0.461 -3.432 -0.611
H 0.534 0.956 1.663
H 0.155 2.711 -0.287
H -0.204 3.266 1.347
H -2.300 3.732 0.125
H -2.236 2.148 -0.639
H -2.835 2.791 2.260
H -3.625 1.605 1.240
H -1.401 1.148 3.040
H -2.023 -0.031 1.900

## O=C(ONc1ncno1)c1c[nH]c(CN[C@H]2C[C@H]3CCCC[C@@H]32)n1, C15H20N6O3

Frequencies (harmonic, cm-1): 8, 13, 21, 30, 44, 50, 63, 91, 101, 132, 154, 161, 227, 249, 257, 269, 276, 288, 297, 345, 382, 400, 409, 445, 479, 496, 539, 546, 584, 608, 618, 631, 662, 671, 693, 723, 762, 768, 770, 792, 821, 832, 839, 858, 865, 878, 897, 917, 921, 926, 970, 971, 977, 978, 991, 999, 1004, 1023, 1058, 1066, 1072, 1088, 1104, 1109, 1116, 1134, 1141, 1156, 1171, 1194, 1205, 1210, 1232, 1240, 1243, 1260, 1270, 1273, 1280, 1286, 1308, 1334, 1344, 1354, 1358, 1362, 1374, 1384, 1392, 1397, 1400, 1425, 1454, 1465, 1489, 1492, 1495, 1498, 1502, 1505, 1512, 1561, 1570, 1604, 1638, 1824, 2988, 3018, 3025, 3031, 3033, 3037, 3038, 3042, 3048, 3075, 3077, 3077, 3093, 3096, 3124, 3270, 3288, 3458, 3526, 3640
Zero-point energy: 949 kJ/mol
Entropy at 298.15 K (vibrations below 60 cm^-1 counted as 60): 636.0 J/(mol K)
Rotational constants (GHz): 0.423, 0.089, 0.083

44
C15H20N6O3
O -3.420 2.924 -0.811
C -2.866 2.394 -1.732
O -3.517 2.095 -2.910
N -4.897 2.388 -2.841
C -5.641 1.232 -2.717
N -6.848 1.158 -2.246
C -7.130 -0.162 -2.486
N -6.184 -0.855 -3.047
O -5.153 0.103 -3.213
C -1.471 1.979 -1.827
C -0.898 1.225 -2.821
N 0.399 1.072 -2.436
C 0.559 1.720 -1.246
C 1.889 1.759 -0.569
N 2.612 0.522 -0.853
C 2.133 -0.580 -0.042
C 2.942 -1.896 -0.057
C 2.462 -2.098 1.396
C 3.222 -2.666 2.579
C 2.842 -1.824 3.825
C 1.434 -1.215 3.729
C 1.308 -0.180 2.580
C 2.294 -0.583 1.499
N -0.553 2.277 -0.843
H -5.046 3.001 -2.041
H -8.067 -0.622 -2.227
H -1.304 0.796 -3.718
H 1.126 0.533 -2.877
H 2.468 2.597 -0.960
H 1.719 1.938 0.498
H 3.598 0.660 -0.673
H 1.089 -0.778 -0.302
H 4.012 -1.677 -0.088
H 2.700 -2.645 -0.807
H 1.461 -2.537 1.353
H 4.299 -2.609 2.411
H 2.977 -3.717 2.741
H 2.915 -2.436 4.724
H 3.563 -1.013 3.948
H 0.713 -2.020 3.573
H 1.172 -0.748 4.678
H 1.514 0.825 2.952
H 0.287 -0.174 2.193
H 3.285 -0.161 1.708

## O=C(ONc1ncno1)c1c[nH]c(CN[C@H]2C[C@@H]3CCCC[C@H]32)n1, C15H20N6O3

Frequencies (harmonic, cm-1): 9, 13, 23, 36, 43, 54, 60, 99, 114, 149, 176, 190, 217, 235, 252, 274, 277, 308, 320, 336, 364, 382, 416, 452, 477, 482, 509, 564, 579, 618, 631, 664, 677, 686, 710, 746, 761, 769, 774, 818, 819, 832, 835, 838, 879, 881, 892, 919, 926, 927, 942, 962, 970, 979, 985, 1001, 1020, 1023, 1029, 1068, 1071, 1075, 1080, 1101, 1127, 1142, 1145, 1167, 1186, 1194, 1203, 1205, 1235, 1243, 1251, 1258, 1270, 1275, 1285, 1298, 1311, 1331, 1351, 1356, 1369, 1372, 1378, 1386, 1393, 1396, 1412, 1420, 1454, 1461, 1472, 1490, 1491, 1494, 1499, 1506, 1509, 1561, 1569, 1601, 1638, 1823, 2993, 3008, 3018, 3020, 3023, 3024, 3027, 3035, 3059, 3070, 3075, 3078, 3080, 3083, 3120, 3270, 3289, 3450, 3500, 3642
Zero-point energy: 949 kJ/mol
Entropy at 298.15 K (vibrations below 60 cm^-1 counted as 60): 631.6 J/(mol K)
Rotational constants (GHz): 0.538, 0.078, 0.072

44
C15H20N6O3
O -3.947 -1.615 3.148
C -2.903 -1.033 3.251
O -2.264 -0.877 4.461
N -2.945 -1.540 5.506
C -2.238 -2.648 5.929
N -2.737 -3.665 6.561
C -1.595 -4.367 6.847
N -0.482 -3.844 6.425
O -0.918 -2.654 5.793
C -2.125 -0.387 2.200
C -0.870 0.161 2.315
N -0.574 0.611 1.064
C -1.637 0.328 0.257
C -1.601 0.651 -1.199
N -0.677 1.755 -1.442
C -0.285 1.851 -2.841
C 0.721 3.020 -3.051
C 1.846 2.008 -2.745
C 3.222 1.847 -3.341
C 3.704 0.461 -2.873
C 2.723 -0.684 -3.179
C 1.290 -0.451 -2.664
C 0.892 0.905 -3.196
N -2.596 -0.274 0.911
H -3.865 -1.806 5.158
H -1.595 -5.302 7.380
H -0.206 0.259 3.153
H 0.247 1.098 0.746
H -2.621 0.834 -1.547
H -1.228 -0.219 -1.743
H -1.118 2.624 -1.164
H -1.148 1.819 -3.515
H 0.614 3.887 -2.400
H 0.724 3.340 -4.093
H 1.928 1.943 -1.656
H 3.925 2.617 -3.019
H 3.168 1.882 -4.433
H 4.671 0.225 -3.320
H 3.864 0.507 -1.792
H 2.672 -0.820 -4.264
H 3.122 -1.612 -2.768
H 0.640 -1.262 -3.000
H 1.278 -0.445 -1.570
H 0.924 0.872 -4.291

## O=C(Oc1[nH]nc2c1CCCC2)c1n[nH]nc1C(F)(F)F, C11H10F3N5O2

Frequencies (harmonic, cm-1): 13, 37, 41, 50, 70, 110, 125, 156, 157, 201, 219, 230, 285, 309, 311, 368, 374, 402, 415, 431, 470, 500, 536, 548, 570, 611, 623, 642, 677, 690, 708, 717, 742, 758, 781, 805, 832, 862, 874, 926, 950, 978, 1006, 1062, 1082, 1099, 1108, 1145, 1162, 1190, 1196, 1201, 1209, 1221, 1241, 1259, 1271, 1284, 1303, 1343, 1355, 1369, 1371, 1380, 1383, 1432, 1465, 1485, 1490, 1495, 1506, 1521, 1532, 1545, 1558, 1656, 1809, 3024, 3027, 3032, 3036, 3082, 3088, 3090, 3097, 3659, 3687
Zero-point energy: 590 kJ/mol
Entropy at 298.15 K (vibrations below 60 cm^-1 counted as 60): 560.8 J/(mol K)
Rotational constants (GHz): 0.598, 0.198, 0.154

31
C11H10F3N5O2
O 2.849 -0.251 -1.827
C 2.118 0.601 -1.404
O 1.007 0.395 -0.677
C 0.603 -0.872 -0.340
N 1.231 -2.022 -0.668
N 0.574 -3.097 -0.183
C -0.474 -2.588 0.457
C -0.514 -1.180 0.394
C -1.585 -0.336 1.008
C -2.361 -1.182 2.020
C -2.735 -2.547 1.440
C -1.492 -3.402 1.184
C 2.310 2.052 -1.610
N 3.355 2.478 -2.322
N 3.218 3.783 -2.303
N 2.183 4.272 -1.647
C 1.579 3.181 -1.189
C 0.329 3.307 -0.369
F -0.006 4.582 -0.217
F -0.698 2.682 -0.948
F 0.491 2.780 0.847
H 2.069 -2.115 -1.210
H -2.268 0.022 0.234
H -1.161 0.548 1.484
H -3.257 -0.646 2.335
H -1.746 -1.332 2.912
H -3.410 -3.072 2.116
H -3.273 -2.398 0.500
H -1.735 -4.298 0.613
H -1.075 -3.734 2.138
H 3.873 4.386 -2.769